Ladder of single atoms of C and O, C12O5, calculated

Start (Å):
C 0.10 0.01 0.05
O 0.02 1.35 -0.09
C -0.09 2.62 -0.16
C 0.06 3.76 0.05
C 0.06 5.20 -0.01
O -0.02 6.32 0.08
C -0.02 7.58 0.04
O 2.68 0.00 -0.05
C 2.63 1.19 0.04
C 2.66 2.60 0.04
C 2.68 3.78 0.02
C 2.69 5.10 0.03
O 2.59 6.41 -0.05
O 2.70 7.55 0.02
C 1.30 1.48 0.02
C 1.38 4.02 0.06
C 1.38 6.43 -0.03

Relaxed: C12O5
Energy released: 4896 kJ/mol, ±2%

Relaxed positions (Å):
C (-1.02, 2.56, 0.84); O (0.57, 1.63, -0.98); C (-0.08, 2.38, -0.03); C (0.29, 3.65, 0.71); C (-0.04, 5.07, 0.29); O (-1.13, 5.47, -0.03); C (0.86, 7.34, 0.15); O (4.01, 0.72, -2.01); C (3.23, 1.27, -1.30); C (2.93, 2.15, -0.19); C (2.87, 3.18, 0.82); C (2.58, 4.51, 0.88); O (2.51, 5.66, 0.23); O (0.62, 8.46, 0.03); C (1.90, 1.61, -0.87); C (1.58, 3.65, 1.24); C (1.12, 6.04, 0.28)

Heated to 2200 K, 1.5 ps at each temperature: C9O2 and 3 CO


Ladder of single atoms of H and Li, H8Li8

Start (Å):
Li -0.04 1.36 0.04
H -0.00 2.69 -0.08
Li -0.01 4.16 -0.02
H -0.06 5.46 0.06
Li -0.12 6.81 -0.10
H -0.03 8.25 -0.02
Li 2.86 -0.10 -0.00
H 2.93 1.31 0.12
Li 2.89 2.76 0.05
H 2.74 4.16 0.04
Li 2.81 5.55 0.07
H 2.86 7.02 0.07
Li 2.92 8.20 0.02
H 1.48 1.57 -0.10
Li 1.42 4.35 -0.04
H 1.43 7.04 -0.01

Relaxed: H8Li8
Energy released: 1427 kJ/mol, ±2%

Heated to 2200 K, 1.5 ps at each temperature: H4Li4, H2Li2 and 2 HLi


Spring of single atoms of F, F24

Start (Å):
F (1.48, 1.20, 0.15); F (0.40, 1.86, 0.46); F (-0.71, 1.78, 0.71); F (-1.58, 1.06, 1.00); F (-1.95, -0.13, 1.33); F (-1.45, -1.23, 1.59); F (-0.42, -2.01, 1.71); F (0.78, -1.58, 2.06); F (1.68, -0.98, 2.33); F (1.91, 0.29, 2.48); F (1.26, 1.26, 2.80); F (0.23, 1.94, 3.04); F (-1.17, 1.64, 3.28); F (-1.78, 0.74, 3.53); F (-1.73, -0.52, 3.75); F (-1.04, -1.50, 4.03); F (-0.09, -1.90, 4.32); F (1.18, -1.51, 4.53); F (1.85, -0.58, 4.69); F (1.81, 0.58, 5.09); F (1.01, 1.67, 5.29); F (-0.16, 1.86, 5.49); F (-1.17, 1.40, 5.79); F (-1.89, 0.41, 6.03)

Relaxed: 10 F2 and 4 F
Energy released: 12614 kJ/mol, ±2%

Heated to 2200 K, 1.5 ps at each temperature: 11 F2 and 2 F